Conformers (computed, isolated molecules, atoms numbered as in the SMILES, hydrogens last, ±0.004 eV)

**CC(=O)C/N=C\C=C/c1ccco1**

{"conformer": "1", "shape": "C1-C2-C4-N5 22°; C2-C4-N5-C6 176°; N5-C6-C7-C8 178°; C7-C8-C9-C10 -180°", "delta_e_ev": 0.000}
{"conformer": "2", "shape": "C1-C2-C4-N5 -62°; C2-C4-N5-C6 -84°; N5-C6-C7-C8 -175°; C7-C8-C9-C10 -177°", "delta_e_ev": 0.012}
{"conformer": "3", "shape": "C1-C2-C4-N5 -64°; C2-C4-N5-C6 -88°; N5-C6-C7-C8 -162°; C7-C8-C9-C10 22°", "delta_e_ev": 0.038}

**CC(=O)C/N=C\C=C\c1ccco1**

{"conformer": "1", "shape": "C1-C2-C4-N5 -21°; C2-C4-N5-C6 -174°; N5-C6-C7-C8 180°; C7-C8-C9-C10 180°", "delta_e_ev": 0.000}
{"conformer": "2", "shape": "C1-C2-C4-N5 -61°; C2-C4-N5-C6 -82°; N5-C6-C7-C8 -179°; C7-C8-C9-C10 178°", "delta_e_ev": 0.022}
{"conformer": "3", "shape": "C1-C2-C4-N5 -63°; C2-C4-N5-C6 -80°; N5-C6-C7-C8 -179°; C7-C8-C9-C10 4°", "delta_e_ev": 0.050}
{"conformer": "4", "shape": "C1-C2-C4-N5 20°; C2-C4-N5-C6 175°; N5-C6-C7-C8 -180°; C7-C8-C9-C10 2°", "delta_e_ev": 0.056}

**C#CC[C@](O)(OC)c1ccc(OC)cc1**

{"conformer": "1", "shape": "C2-C3-C4-O5 52°; C3-C4-O5-H19 -48°; C3-C4-O6-C7 176°; C3-C4-C8-C9 74°; C10-C11-O12-C13 -180°", "delta_e_ev": 0.000}
{"conformer": "2", "shape": "C2-C3-C4-O5 -59°; C3-C4-O5-H19 -49°; C3-C4-O6-C7 179°; C3-C4-C8-C9 -105°; C10-C11-O12-C13 0°", "delta_e_ev": 0.072}
{"conformer": "3", "shape": "C2-C3-C4-O5 174°; C3-C4-O5-H19 173°; C3-C4-O6-C7 51°; C3-C4-C8-C9 -77°; C10-C11-O12-C13 180°", "delta_e_ev": 0.072}
{"conformer": "4", "shape": "C2-C3-C4-O5 174°; C3-C4-O5-H19 173°; C3-C4-O6-C7 51°; C3-C4-C8-C9 98°; C10-C11-O12-C13 -179°", "delta_e_ev": 0.076}
{"conformer": "5", "shape": "C2-C3-C4-O5 -66°; C3-C4-O5-H19 160°; C3-C4-O6-C7 169°; C3-C4-C8-C9 -91°; C10-C11-O12-C13 1°", "delta_e_ev": 0.124}

**NNCC[C@]1(Cl)C[C@H]1/N=N/c1nc[nH]n1**

{"conformer": "1", "shape": "H16-N1-N2-C3 -134°; N1-N2-C3-C4 -57°; N2-C3-C4-C5 -50°; C3-C4-C5-Cl6 -50°; C7-C8-N9-N10 -160°", "delta_e_ev": 0.000}
{"conformer": "2", "shape": "H16-N1-N2-C3 -84°; N1-N2-C3-C4 -177°; N2-C3-C4-C5 -61°; C3-C4-C5-Cl6 -58°; C7-C8-N9-N10 -154°", "delta_e_ev": 0.023}
{"conformer": "3", "shape": "H16-N1-N2-C3 30°; N1-N2-C3-C4 -177°; N2-C3-C4-C5 176°; C3-C4-C5-Cl6 64°; C7-C8-N9-N10 -148°", "delta_e_ev": 0.062}
{"conformer": "4", "shape": "H16-N1-N2-C3 26°; N1-N2-C3-C4 -80°; N2-C3-C4-C5 62°; C3-C4-C5-Cl6 62°; C7-C8-N9-N10 -148°", "delta_e_ev": 0.112}

**C=C[C@H](Br)[Si@](C)(CN(C)CN(C)C)c1nnno1**

{"conformer": "1", "shape": "C1-C2-C3-Br4 13°; C2-C3-Si5-C6 -52°; C3-Si5-C7-N8 87°; Si5-C7-N8-C9 170°; C7-N8-C10-N11 74°", "delta_e_ev": 0.000}
{"conformer": "2", "shape": "C1-C2-C3-Br4 -123°; C2-C3-Si5-C6 -52°; C3-Si5-C7-N8 65°; Si5-C7-N8-C9 140°; C7-N8-C10-N11 167°", "delta_e_ev": 0.089}
{"conformer": "3", "shape": "C1-C2-C3-Br4 -120°; C2-C3-Si5-C6 -53°; C3-Si5-C7-N8 176°; Si5-C7-N8-C9 141°; C7-N8-C10-N11 172°", "delta_e_ev": 0.101}
{"conformer": "4", "shape": "C1-C2-C3-Br4 -119°; C2-C3-Si5-C6 67°; C3-Si5-C7-N8 86°; Si5-C7-N8-C9 91°; C7-N8-C10-N11 173°", "delta_e_ev": 0.128}
{"conformer": "5", "shape": "C1-C2-C3-Br4 -123°; C2-C3-Si5-C6 60°; C3-Si5-C7-N8 -175°; Si5-C7-N8-C9 70°; C7-N8-C10-N11 -55°", "delta_e_ev": 0.142}

**COc1ccc(/C(C[S@](C)=O)=N/O)cc1**

{"conformer": "1", "shape": "C1-O2-C3-C4 1°; C5-C6-C7-C8 -22°; C6-C7-C8-S9 87°; C7-C8-S9-C10 38°; C7-N12-O13-H26 -177°", "delta_e_ev": 0.000}
{"conformer": "2", "shape": "C1-O2-C3-C4 -179°; C5-C6-C7-C8 -23°; C6-C7-C8-S9 88°; C7-C8-S9-C10 33°; C7-N12-O13-H26 -176°", "delta_e_ev": 0.020}
{"conformer": "3", "shape": "C1-O2-C3-C4 179°; C5-C6-C7-C8 -153°; C6-C7-C8-S9 -98°; C7-C8-S9-C10 -168°; C7-N12-O13-H26 -179°", "delta_e_ev": 0.031}
{"conformer": "4", "shape": "C1-O2-C3-C4 178°; C5-C6-C7-C8 28°; C6-C7-C8-S9 -99°; C7-C8-S9-C10 -170°; C7-N12-O13-H26 -179°", "delta_e_ev": 0.044}
{"conformer": "5", "shape": "C1-O2-C3-C4 -180°; C5-C6-C7-C8 4°; C6-C7-C8-S9 -76°; C7-C8-S9-C10 -68°; C7-N12-O13-H26 176°", "delta_e_ev": 0.054}